Calculated conformers of CS(=O)(=O)[C@@H](CCC#N)C(=O)O (isolated molecules, atoms numbered as in the SMILES, hydrogens last, ±0.004 eV):

| conformer | shape | energy above the lowest (eV) |
| --- | --- | --- |
| 1 | C1-S2-C5-C6 156°; S2-C5-C6-C7 -173°; C5-C6-C7-C8 56°; S2-C5-C10-O11 -111°; C5-C10-O12-H21 -178° | 0.000 |
| 2 | C1-S2-C5-C6 163°; S2-C5-C6-C7 -81°; C5-C6-C7-C8 -57°; S2-C5-C10-O11 73°; C5-C10-O12-H21 177° | 0.013 |
| 3 | C1-S2-C5-C6 -57°; S2-C5-C6-C7 -157°; C5-C6-C7-C8 -61°; S2-C5-C10-O11 -75°; C5-C10-O12-H21 179° | 0.044 |
| 4 | C1-S2-C5-C6 -68°; S2-C5-C6-C7 -161°; C5-C6-C7-C8 178°; S2-C5-C10-O11 -131°; C5-C10-O12-H21 -12°; hydrogen bond O12-H···O4 1.84 Å | 0.057 |